Conformers, computed (isolated molecules, atoms numbered as in the SMILES, hydrogens last, ±0.4 kJ/mol)

FC(F)(F)Oc1cnc2nncnc2c1:

conformer,shape,energy above the lowest (kJ/mol)
1,F1-C2-O5-C6 -61°; C2-O5-C6-C7 -179°,0.00
2,F1-C2-O5-C6 60°; C2-O5-C6-C7 1°,6.26

FC(F)(F)Oc1cncc2ccccc12:

conformer,shape,energy above the lowest (kJ/mol)
1,F1-C2-O5-C6 176°; C2-O5-C6-C7 83°,0.00
2,F1-C2-O5-C6 61°; C2-O5-C6-C7 0°,2.00

FC(F)(F)Oc1cncc2cncnc12:

conformer,shape,energy above the lowest (kJ/mol)
1,F1-C2-O5-C6 -68°; C2-O5-C6-C7 87°,0.00
2,F1-C2-O5-C6 -180°; C2-O5-C6-C7 0°,2.70
3,F1-C2-O5-C6 116°; C2-O5-C6-C7 116°,5.93